# Computed conformers (isolated molecules, atoms numbered as in the SMILES, hydrogens last, machine-learned potential, ±0.4 kJ/mol)

## CN(c1ccnnn1)[C@@H]1C[C@@H](CN)S[C@H]2[C@H](CO)NCO[C@@]21CN

conformer: shape, ΔE (kJ/mol)
1: C1-N2-C3-C4 8°; C1-N2-C9-C10 -136°; C10-C11-C12-N13 60°; C11-C12-N13-H36 -174°; C15-C16-C17-O18 -180°; hydrogen bond O18-H···N19 2.26 Å, 0.00
2: C1-N2-C3-C4 2°; C1-N2-C9-C10 99°; C10-C11-C12-N13 -171°; C11-C12-N13-H36 -64°; C15-C16-C17-O18 -179°; N2 on C9 axial; C12 on C11 equatorial; C16 on C15 equatorial; O21 on C22 equatorial; C23 on C22 axial; S14 on C15 equatorial; C17 on C16 equatorial; C23 on C22 axial; C9 on C22 equatorial; hydrogen bond O18-H···N19 2.26 Å, 13.89
3: C1-N2-C3-C4 -178°; C1-N2-C9-C10 -111°; C10-C11-C12-N13 -59°; C11-C12-N13-H36 171°; C15-C16-C17-O18 -178°; hydrogen bond O18-H···N19 2.25 Å, 20.16
4: C1-N2-C3-C4 -179°; C1-N2-C9-C10 32°; C10-C11-C12-N13 -63°; C11-C12-N13-H36 -158°; C15-C16-C17-O18 -67°, 20.47
5: C1-N2-C3-C4 -3°; C1-N2-C9-C10 60°; C10-C11-C12-N13 60°; C11-C12-N13-H36 71°; C15-C16-C17-O18 81°, 31.37

## CC=C=CCCl

1: C3-C4-C5-Cl6 117°, 0.00
2: C3-C4-C5-Cl6 -117°, 0.35

## COC(=O)[C@@H]1N[C@@H](C)O[C@H]2CCC[C@H]21

1: C1-O2-C3-O4 0°; O2-C3-C5-N6 171°; C3 on C5 axial; C8 on C7 equatorial; C11 on C10 equatorial; C13 on C14 axial, 0.00
2: C1-O2-C3-O4 0°; O2-C3-C5-N6 -34°; C3 on C5 axial; C8 on C7 equatorial; C11 on C10 equatorial; C13 on C14 axial, 1.86
3: C1-O2-C3-O4 1°; O2-C3-C5-N6 -140°, 7.72

## C[C@@H](Sc1c(B(O)O)cc(N(C)C)nc1N)C(C)(C)C#N

1: C1-C2-S3-C4 -78°; C2-S3-C4-C5 105°; C4-C5-B6-O7 1°; C5-B6-O7-H26 1°; C5-B6-O8-H27 -180°, 0.00
2: C1-C2-S3-C4 -69°; C2-S3-C4-C5 98°; C4-C5-B6-O7 21°; C5-B6-O7-H26 -7°; C5-B6-O8-H27 5°, 19.51
3: C1-C2-S3-C4 -150°; C2-S3-C4-C5 65°; C4-C5-B6-O7 30°; C5-B6-O7-H26 -7°; C5-B6-O8-H27 6°, 19.51
4: C1-C2-S3-C4 -57°; C2-S3-C4-C5 -77°; C4-C5-B6-O7 -28°; C5-B6-O7-H26 5°; C5-B6-O8-H27 -5°, 25.97
5: C1-C2-S3-C4 -18°; C2-S3-C4-C5 -94°; C4-C5-B6-O7 51°; C5-B6-O7-H26 178°; C5-B6-O8-H27 -177°, 35.11

## C=C/N=C/C=C/CN

1: C1-C2-N3-C4 -180°; N3-C4-C5-C6 180°; C5-C6-C7-N8 0°; C6-C7-N8-H17 59°, 0.00
2: C1-C2-N3-C4 180°; N3-C4-C5-C6 180°; C5-C6-C7-N8 125°; C6-C7-N8-H17 -68°, 0.67
3: C1-C2-N3-C4 179°; N3-C4-C5-C6 180°; C5-C6-C7-N8 116°; C6-C7-N8-H17 -53°, 1.49
4: C1-C2-N3-C4 -179°; N3-C4-C5-C6 -179°; C5-C6-C7-N8 -4°; C6-C7-N8-H17 175°, 1.75
5: C1-C2-N3-C4 180°; N3-C4-C5-C6 180°; C5-C6-C7-N8 126°; C6-C7-N8-H17 -178°, 7.78

## C=C/N=C/C=C\CN

1: C1-C2-N3-C4 -180°; N3-C4-C5-C6 180°; C5-C6-C7-N8 124°; C6-C7-N8-H17 -67°, 0.00
2: C1-C2-N3-C4 -179°; N3-C4-C5-C6 -178°; C5-C6-C7-N8 -60°; C6-C7-N8-H17 -55°, 4.28
3: C1-C2-N3-C4 -180°; N3-C4-C5-C6 -24°; C5-C6-C7-N8 87°; C6-C7-N8-H17 -73°, 5.49
4: C1-C2-N3-C4 179°; N3-C4-C5-C6 177°; C5-C6-C7-N8 101°; C6-C7-N8-H17 168°, 6.10
5: C1-C2-N3-C4 180°; N3-C4-C5-C6 13°; C5-C6-C7-N8 162°; C6-C7-N8-H17 -71°, 6.28